# Bond lengths and angles, calculated (isolated molecules, atoms numbered as in the SMILES, hydrogens last)

## CO/C(CC(F)F)=N\CN

{"bond": "C1-O2", "length_angstrom": 1.423}
{"bond": "O2-C3", "length_angstrom": 1.361}
{"bond": "C3-C4", "length_angstrom": 1.504}
{"bond": "C4-C5", "length_angstrom": 1.507}
{"bond": "C5-F6", "length_angstrom": 1.356}
{"bond": "C5-F7", "length_angstrom": 1.364}
{"bond": "C3=N8", "length_angstrom": 1.264}
{"bond": "N8-C9", "length_angstrom": 1.462}
{"bond": "C9-N10", "length_angstrom": 1.443}

{"angle": "C1-O2-C3", "value_degrees": 119.6}
{"angle": "O2-C3-C4", "value_degrees": 118.2}
{"angle": "O2-C3-N8", "value_degrees": 120.7}
{"angle": "C4-C3-N8", "value_degrees": 121.0}
{"angle": "C3-C4-C5", "value_degrees": 112.1}
{"angle": "C4-C5-F6", "value_degrees": 109.8}
{"angle": "C4-C5-F7", "value_degrees": 108.6}
{"angle": "F6-C5-F7", "value_degrees": 106.7}
{"angle": "C3-N8-C9", "value_degrees": 117.8}
{"angle": "N8-C9-N10", "value_degrees": 113.2}

## CO/C(CC(F)F)=N\C[SiH3]

{"bond": "C1-O2", "length_angstrom": 1.425}
{"bond": "O2-C3", "length_angstrom": 1.357}
{"bond": "C3-C4", "length_angstrom": 1.507}
{"bond": "C4-C5", "length_angstrom": 1.508}
{"bond": "C5-F6", "length_angstrom": 1.357}
{"bond": "C5-F7", "length_angstrom": 1.364}
{"bond": "C3=N8", "length_angstrom": 1.268}
{"bond": "N8-C9", "length_angstrom": 1.454}
{"bond": "C9-Si10", "length_angstrom": 1.881}

{"angle": "C1-O2-C3", "value_degrees": 120.1}
{"angle": "O2-C3-C4", "value_degrees": 120.6}
{"angle": "O2-C3-N8", "value_degrees": 121.2}
{"angle": "C4-C3-N8", "value_degrees": 118.2}
{"angle": "C3-C4-C5", "value_degrees": 110.7}
{"angle": "C4-C5-F6", "value_degrees": 109.7}
{"angle": "C4-C5-F7", "value_degrees": 110.4}
{"angle": "F6-C5-F7", "value_degrees": 106.8}
{"angle": "C3-N8-C9", "value_degrees": 118.5}
{"angle": "N8-C9-Si10", "value_degrees": 109.1}

## CO/C(CC(F)F)=N/Cc1ccc([N+](=O)[O-])cc1

{"bond": "C1-O2", "length_angstrom": 1.428}
{"bond": "O2-C3", "length_angstrom": 1.348}
{"bond": "C3-C4", "length_angstrom": 1.504}
{"bond": "C4-C5", "length_angstrom": 1.509}
{"bond": "C5-F6", "length_angstrom": 1.361}
{"bond": "C5-F7", "length_angstrom": 1.356}
{"bond": "C3=N8", "length_angstrom": 1.264}
{"bond": "N8-C9", "length_angstrom": 1.451}
{"bond": "C9-C10", "length_angstrom": 1.509}
{"bond": "C10:C11", "length_angstrom": 1.397}
{"bond": "C11:C12", "length_angstrom": 1.386}
{"bond": "C12:C13", "length_angstrom": 1.388}
{"bond": "C13-N14", "length_angstrom": 1.467}
{"bond": "N14=O15", "length_angstrom": 1.222}
{"bond": "N14-O16", "length_angstrom": 1.223}
{"bond": "C13:C17", "length_angstrom": 1.384}
{"bond": "C17:C18", "length_angstrom": 1.390}
{"bond": "C18:C10", "length_angstrom": 1.392}

{"angle": "C1-O2-C3", "value_degrees": 115.5}
{"angle": "O2-C3-C4", "value_degrees": 109.7}
{"angle": "O2-C3-N8", "value_degrees": 121.1}
{"angle": "C4-C3-N8", "value_degrees": 129.2}
{"angle": "C3-C4-C5", "value_degrees": 110.9}
{"angle": "C4-C5-F6", "value_degrees": 109.7}
{"angle": "C4-C5-F7", "value_degrees": 109.4}
{"angle": "F6-C5-F7", "value_degrees": 107.1}
{"angle": "C3-N8-C9", "value_degrees": 119.2}
{"angle": "N8-C9-C10", "value_degrees": 111.8}
{"angle": "C9-C10-C11", "value_degrees": 118.8}
{"angle": "C9-C10-C18", "value_degrees": 122.0}
{"angle": "C11-C10-C18", "value_degrees": 119.3}
{"angle": "C10-C11-C12", "value_degrees": 121.0}

## CO/C(CC(F)F)=N\Cc1ccc([N+](=O)[O-])cc1

{"bond": "C1-O2", "length_angstrom": 1.427}
{"bond": "O2-C3", "length_angstrom": 1.352}
{"bond": "C3-C4", "length_angstrom": 1.506}
{"bond": "C4-C5", "length_angstrom": 1.509}
{"bond": "C5-F6", "length_angstrom": 1.356}
{"bond": "C5-F7", "length_angstrom": 1.364}
{"bond": "C3=N8", "length_angstrom": 1.267}
{"bond": "N8-C9", "length_angstrom": 1.450}
{"bond": "C9-C10", "length_angstrom": 1.508}
{"bond": "C10:C11", "length_angstrom": 1.392}
{"bond": "C11:C12", "length_angstrom": 1.390}
{"bond": "C12:C13", "length_angstrom": 1.384}
{"bond": "C13-N14", "length_angstrom": 1.466}
{"bond": "N14=O15", "length_angstrom": 1.223}
{"bond": "N14-O16", "length_angstrom": 1.223}
{"bond": "C13:C17", "length_angstrom": 1.388}
{"bond": "C17:C18", "length_angstrom": 1.385}
{"bond": "C18:C10", "length_angstrom": 1.397}

{"angle": "C1-O2-C3", "value_degrees": 120.3}
{"angle": "O2-C3-C4", "value_degrees": 120.8}
{"angle": "O2-C3-N8", "value_degrees": 120.7}
{"angle": "C4-C3-N8", "value_degrees": 118.5}
{"angle": "C3-C4-C5", "value_degrees": 110.5}
{"angle": "C4-C5-F6", "value_degrees": 109.6}
{"angle": "C4-C5-F7", "value_degrees": 110.1}
{"angle": "F6-C5-F7", "value_degrees": 106.9}
{"angle": "C3-N8-C9", "value_degrees": 117.1}
{"angle": "N8-C9-C10", "value_degrees": 112.2}
{"angle": "C9-C10-C11", "value_degrees": 122.2}
{"angle": "C9-C10-C18", "value_degrees": 118.6}
{"angle": "C11-C10-C18", "value_degrees": 119.2}
{"angle": "C10-C11-C12", "value_degrees": 120.6}

## CO/C(CC(N)=O)=N/CBr

{"bond": "C1-O2", "length_angstrom": 1.432}
{"bond": "O2-C3", "length_angstrom": 1.345}
{"bond": "C3-C4", "length_angstrom": 1.504}
{"bond": "C4-C5", "length_angstrom": 1.524}
{"bond": "C5-N6", "length_angstrom": 1.358}
{"bond": "C5=O7", "length_angstrom": 1.214}
{"bond": "C3=N8", "length_angstrom": 1.270}
{"bond": "N8-C9", "length_angstrom": 1.431}
{"bond": "C9-Br10", "length_angstrom": 1.966}

{"angle": "C1-O2-C3", "value_degrees": 115.7}
{"angle": "O2-C3-C4", "value_degrees": 110.7}
{"angle": "O2-C3-N8", "value_degrees": 120.6}
{"angle": "C4-C3-N8", "value_degrees": 128.7}
{"angle": "C3-C4-C5", "value_degrees": 109.8}
{"angle": "C4-C5-N6", "value_degrees": 114.5}
{"angle": "C4-C5-O7", "value_degrees": 122.2}
{"angle": "N6-C5-O7", "value_degrees": 123.4}
{"angle": "C3-N8-C9", "value_degrees": 117.9}
{"angle": "N8-C9-Br10", "value_degrees": 111.0}

## CO/C(CC(N)=O)=N/CC(F)(F)F

{"bond": "C1-O2", "length_angstrom": 1.431}
{"bond": "O2-C3", "length_angstrom": 1.349}
{"bond": "C3-C4", "length_angstrom": 1.506}
{"bond": "C4-C5", "length_angstrom": 1.523}
{"bond": "C5-N6", "length_angstrom": 1.357}
{"bond": "C5=O7", "length_angstrom": 1.214}
{"bond": "C3=N8", "length_angstrom": 1.266}
{"bond": "N8-C9", "length_angstrom": 1.445}
{"bond": "C9-C10", "length_angstrom": 1.511}
{"bond": "C10-F11", "length_angstrom": 1.338}
{"bond": "C10-F12", "length_angstrom": 1.332}
{"bond": "C10-F13", "length_angstrom": 1.341}

{"angle": "C1-O2-C3", "value_degrees": 115.6}
{"angle": "O2-C3-C4", "value_degrees": 110.1}
{"angle": "O2-C3-N8", "value_degrees": 120.4}
{"angle": "C4-C3-N8", "value_degrees": 129.5}
{"angle": "C3-C4-C5", "value_degrees": 110.6}
{"angle": "C4-C5-N6", "value_degrees": 114.4}
{"angle": "C4-C5-O7", "value_degrees": 122.1}
{"angle": "N6-C5-O7", "value_degrees": 123.5}
{"angle": "C3-N8-C9", "value_degrees": 119.0}
{"angle": "N8-C9-C10", "value_degrees": 110.2}
{"angle": "C9-C10-F11", "value_degrees": 110.3}
{"angle": "C9-C10-F12", "value_degrees": 112.6}
{"angle": "C9-C10-F13", "value_degrees": 111.4}
{"angle": "F11-C10-F12", "value_degrees": 107.6}